Relaxed molecules, calculated positions (pm). Atoms in the order of the SMILES, hydrogens last

# C[S@](=O)[C@@H](O)/C=C\C1CCC1

Positions:
C1 -74.1 -82.7 236.1
S2 -47.7 84.8 294.1
O3 -175.1 130.6 356.7
C4 -54.5 165.8 127.3
O5 -90.2 298.1 154.0
C6 78.3 160.4 61.5
C7 113.6 78.9 -38.5
C8 29.4 -21.0 -109.6
C9 78.5 -168.2 -114.9
C10 26.6 -175.8 -260.0
C11 33.3 -21.8 -264.6
H12 8.7 -110.9 171.0
H13 -76.7 -147.2 323.4
H14 -169.2 -86.8 183.3
H15 -132.9 112.8 72.7
H16 -160.7 294.1 220.4
H17 151.1 229.2 102.7
H18 216.0 85.5 -74.2
H19 -74.2 -18.4 -75.8
H20 38.2 -238.0 -41.6
H21 187.4 -171.9 -111.7
H22 -76.4 -210.9 -263.2
H23 85.5 -231.7 -332.3
H24 130.6 12.3 -300.0
H25 -45.0 32.6 -317.1

Bonds of each atom but hydrogen, with their lengths:
C1: S2 179.2, H12 109.0, H13 108.6, H14 108.9
S2: C1 179.2, O3 149.2, C4 185.6
O3: S2 149.2
C4: S2 185.6, O5 139.6, C6 148.3, H15 109.3
O5: C4 139.6, H16 96.9
C6: C4 148.3, C7 133.7, H17 108.3
C7: C6 133.7, C8 148.7, H18 108.6
C8: C7 148.7, C9 155.3, C11 155.1, H19 109.0
C9: C8 155.3, C10 154.3, H20 108.9, H21 109.0
C10: C9 154.3, C11 154.2, H22 108.9, H23 108.7
C11: C8 155.1, C10 154.2, H24 109.0, H25 108.8

Double bonds: S2=O3, C6=C7

Angles: C1–S2–O3 107°, C1–S2–C4 96°, O3–S2–C4 102°, S2–C4–O5 105°, S2–C4–C6 110°, O5–C4–C6 110°, C4–C6–C7 126°, C6–C7–C8 128°, C7–C8–C9 118°, C7–C8–C11 118°, C9–C8–C11 87°, C8–C9–C10 88°, C9–C10–C11 88°, C8–C11–C10 89°

# C#C/C=C/C(=O)OC

Positions:
C1 91.0 405.4 -0.5
C2 59.1 292.3 -27.7
C3 20.6 160.0 -62.5
C4 18.9 58.3 24.7
C5 -22.7 -76.0 -20.9
O6 -57.1 -104.3 -133.0
O7 -17.2 -164.3 80.0
C8 -55.6 -297.4 43.9
H9 119.4 504.8 24.2
H10 -9.1 140.8 -165.0
H11 47.1 70.6 128.2
H12 -158.5 -298.6 9.0
H13 -44.9 -356.2 134.3
H14 9.1 -335.2 -34.8

Bonds of each atom but hydrogen, with their lengths:
C1: C2 120.6, H9 106.3
C2: C1 120.6, C3 142.1
C3: C2 142.1, C4 134.0, H10 108.4
C4: C3 134.0, C5 147.8, H11 108.0
C5: C4 147.8, O6 120.6, O7 134.2
O6: C5 120.6
O7: C5 134.2, C8 143.2
C8: O7 143.2, H12 108.7, H13 108.4, H14 108.7

Double bonds: C3=C4, C5=O6
Triple bond: C1#C2

Angles: C1–C2–C3 179°, C2–C3–C4 123°, C3–C4–C5 120°, C4–C5–O6 125°, C4–C5–O7 111°, O6–C5–O7 124°, C5–O7–C8 114°

# C[Si](C)(C)COC(=O)OCCO

Positions:
C1 177.3 95.6 -256.3
Si2 54.7 -41.8 -228.2
C3 -116.4 11.0 -279.6
C4 106.6 -197.3 -317.2
C5 51.5 -82.9 -43.7
O6 10.1 36.7 26.8
C7 -0.8 23.4 158.2
O8 22.7 -77.4 220.7
O9 -41.8 139.0 208.8
C10 -49.4 147.0 352.9
C11 -166.4 70.8 412.6
O12 -136.7 -62.1 448.7
H13 148.9 184.8 -200.4
H14 182.5 122.4 -361.9
H15 277.4 66.3 -224.4
H16 -189.5 -67.8 -260.9
H17 -147.5 99.6 -224.2
H18 -119.6 34.9 -386.0
H19 110.3 -180.3 -424.9
H20 205.6 -230.2 -285.6
H21 36.6 -278.8 -299.0
H22 -18.2 -163.6 -20.8
H23 149.3 -113.8 -6.4
H24 -61.1 253.5 370.5
H25 44.4 112.4 395.8
H26 -250.5 76.2 342.5
H27 -196.4 121.6 504.1
H28 -83.4 -99.5 377.7

Bonds of each atom but hydrogen, with their lengths:
C1: Si2 186.3, H13 109.0, H14 109.1, H15 109.1
Si2: C1 186.3, C3 186.3, C4 186.5, C5 189.0
C3: Si2 186.3, H16 109.1, H17 109.0, H18 109.1
C4: Si2 186.5, H19 109.1, H20 109.0, H21 109.0
C5: Si2 189.0, O6 144.9, H22 109.1, H23 109.1
O6: C5 144.9, C7 132.5
C7: O6 132.5, O8 120.9, O9 132.7
O8: C7 120.9
O9: C7 132.7, C10 144.5
C10: O9 144.5, C11 151.9, H24 108.6, H25 108.8
C11: C10 151.9, O12 140.9, H26 109.6, H27 108.9
O12: C11 140.9, H28 96.3

Double bond: C7=O8

Angles: C1–Si2–C3 111°, C1–Si2–C4 111°, C1–Si2–C5 109°, C3–Si2–C4 111°, C3–Si2–C5 108°, C4–Si2–C5 107°, Si2–C5–O6 107°, C5–O6–C7 115°, O6–C7–O8 125°, O6–C7–O9 108°, O8–C7–O9 126°, C7–O9–C10 116°, O9–C10–C11 114°, C10–C11–O12 114°